Calculated isomers (isolated molecules, 298.15 K, from a machine-learned potential, ±0.2 kcal/mol)

C6H8N2O4

isomer,ΔH relative to the lowest isomer listed (kcal/mol)
NC[C@@H]1C(=O)NC(=O)[C@H]1C(=O)O,0.0
NC[C@@H]1C(=O)NC(=O)[C@@H]1C(=O)O,1.4

C9H7N

isomer,ΔH relative to the lowest isomer listed (kcal/mol)
N#C/C=C\c1ccccc1,0.6
N#C/C=C/c1ccccc1,0.0